## Calculated conformers (gas phase, atoms numbered as in the SMILES, hydrogens last, ±0.1 kcal/mol)

### C=CCC[C@@H](C=C)C(C)=O

conformer  shape                                                                                     ΔE (kcal/mol)
1          C1-C2-C3-C4 -120°; C2-C3-C4-C5 64°; C3-C4-C5-C6 66°; C4-C5-C6-C7 -124°; C4-C5-C8-C9 155°  0.00
2          C1-C2-C3-C4 -119°; C2-C3-C4-C5 58°; C3-C4-C5-C6 157°; C4-C5-C6-C7 103°; C4-C5-C8-C9 149°  0.74
3          C1-C2-C3-C4 -9°; C2-C3-C4-C5 -70°; C3-C4-C5-C6 175°; C4-C5-C6-C7 -125°; C4-C5-C8-C9 151°  0.83
4          C1-C2-C3-C4 119°; C2-C3-C4-C5 178°; C3-C4-C5-C6 170°; C4-C5-C6-C7 103°; C4-C5-C8-C9 155°  1.12
5          C1-C2-C3-C4 -119°; C2-C3-C4-C5 -179°; C3-C4-C5-C6 176°; C4-C5-C6-C7 8°; C4-C5-C8-C9 -51°  1.46

### C=CCC[C@@H](C=C)C(F)(F)F

conformer  shape                                                                                      ΔE (kcal/mol)
1          C1-C2-C3-C4 -121°; C2-C3-C4-C5 65°; C3-C4-C5-C6 65°; C4-C5-C6-C7 -117°; C4-C5-C8-F9 179°   0.00
2          C1-C2-C3-C4 118°; C2-C3-C4-C5 177°; C3-C4-C5-C6 65°; C4-C5-C6-C7 -119°; C4-C5-C8-F9 -62°   0.79
3          C1-C2-C3-C4 -119°; C2-C3-C4-C5 -180°; C3-C4-C5-C6 66°; C4-C5-C6-C7 -118°; C4-C5-C8-F9 58°  0.81
4          C1-C2-C3-C4 10°; C2-C3-C4-C5 71°; C3-C4-C5-C6 69°; C4-C5-C6-C7 -117°; C4-C5-C8-F9 -61°     0.94
5          C1-C2-C3-C4 0°; C2-C3-C4-C5 179°; C3-C4-C5-C6 66°; C4-C5-C6-C7 -119°; C4-C5-C8-F9 58°      0.97

### C=CCC[C@@H](C=C)C1CCC1

conformer  shape                                                                                       ΔE (kcal/mol)
1          C1-C2-C3-C4 -120°; C2-C3-C4-C5 65°; C3-C4-C5-C6 63°; C4-C5-C6-C7 -121°; C4-C5-C8-C9 66°     0.00
2          C1-C2-C3-C4 0°; C2-C3-C4-C5 179°; C3-C4-C5-C6 64°; C4-C5-C6-C7 -122°; C4-C5-C8-C9 171°      0.61
3          C1-C2-C3-C4 119°; C2-C3-C4-C5 176°; C3-C4-C5-C6 -67°; C4-C5-C6-C7 122°; C4-C5-C8-C9 58°     1.52
4          C1-C2-C3-C4 126°; C2-C3-C4-C5 -65°; C3-C4-C5-C6 167°; C4-C5-C6-C7 -120°; C4-C5-C8-C9 75°    1.59
5          C1-C2-C3-C4 -117°; C2-C3-C4-C5 -179°; C3-C4-C5-C6 -62°; C4-C5-C6-C7 -113°; C4-C5-C8-C9 61°  1.68